Computed vibrations of C=CCCC(=O)CC(F)F, C7H10F2O (gas phase, harmonic):

Harmonic vibrations (cm^-1): 12, 42, 73, 84, 114, 149, 242, 284, 346, 371, 439, 460, 509, 564, 644, 687, 791, 842, 890, 929, 939, 1000, 1023, 1034, 1040, 1095, 1133, 1149, 1176, 1199, 1254, 1276, 1316, 1326, 1364, 1396, 1408, 1439, 1453, 1459, 1464, 1486, 1693, 1776, 3023, 3048, 3063, 3065, 3099, 3119, 3141, 3142, 3167, 3235
Zero-point energy: 4.369 eV
Entropy at 298.15 K (vibrations below 60 cm^-1 counted as 60): 437.0 J/(mol K)
Rotational constants (GHz): 3.828, 0.494, 0.484